Reaction thermochemistry, computed (isolated molecules, 298.15 K, ±4 kJ/mol)

| reaction | heat of reaction (kJ/mol) | Gibbs energy of reaction (kJ/mol) | log10 K |
| --- | --- | --- | --- |
| Cc1ccc(C(O)C(Br)CC(=O)C2CCC2)cc1 → Cc1ccc(C(O)C=CC(=O)C2CCC2)cc1 + Br | 74.0 | 24.4 | -4.3 |
| Cc1ccc(C(O)C=CC(=O)C2CCC2)c([N+](=O)[O-])c1 + O → Cc1ccc(C(O)C=CC(=O)C2CCC2)cc1 + O[N+](=O)[O-] | 124.6 | 111.0 | -19.4 |
| Cc1ccc(C(O)C=CC(=NO)C2CCC2)cc1 + O → Cc1ccc(C(O)C=CC(=O)C2CCC2)cc1 + NO | 46.8 | 38.8 | -6.8 |
| Cc1ccc(C(O)C=CC(=O)C2CCC2)cc1[N+](=O)[O-] + O → Cc1ccc(C(O)C=CC(=O)C2CCC2)cc1 + O[N+](=O)[O-] | 119.7 | 107.1 | -18.8 |
| Cc1ccc(C(O)C(O)CC(=O)C2CCC2)cc1 → Cc1ccc(C(O)C=CC(=O)C2CCC2)cc1 + O | 62.4 | 10.8 | -1.9 |
| Cc1ccc(C(O)CC(O)C(=O)C2CCC2)cc1 → Cc1ccc(C(O)C=CC(=O)C2CCC2)cc1 + O | 54.3 | 3.3 | -0.6 |
| Cc1ccc(C(O)C=CC(O)(O)C2CCC2)cc1 → Cc1ccc(C(O)C=CC(=O)C2CCC2)cc1 + O | 10.2 | -39.0 | 6.8 |
| Cc1ccc(C(O)C(Cl)CC(=O)C2CCC2)cc1 → Cc1ccc(C(O)C=CC(=O)C2CCC2)cc1 + Cl | 68.3 | 19.5 | -3.4 |
| Nc1cc(Cl)on1 + 2 O → O=[N+]([O-])c1cc(Cl)on1 + 3 [H][H] | 508.5 | 494.1 | -86.6 |
| O=[N+]([O-])c1noc(Cl)c1[N+](=O)[O-] + O → O=[N+]([O-])c1cc(Cl)on1 + O[N+](=O)[O-] | 58.7 | 53.5 | -9.4 |
| O=[N+]([O-])c1noc(Cl)c1Cl + Cl → O=[N+]([O-])c1cc(Cl)on1 + ClCl | 85.1 | 82.9 | -14.5 |
| COC(=O)C1CC(C(C)C)CO1 → COC(=O)C1CC(C2CC2)CO1 + [H][H] | 157.8 | 123.1 | -21.6 |
| CO + O=C(O)C1CC(C2CC2)CO1 → COC(=O)C1CC(C2CC2)CO1 + O | -14.5 | -10.8 | 1.9 |
| CCCC1COC(C(=O)OC)C1 → COC(=O)C1CC(C2CC2)CO1 + [H][H] | 150.5 | 117.8 | -20.6 |
| COC(=O)C1(Cl)CC(C2CC2)CO1 + Cl → COC(=O)C1CC(C2CC2)CO1 + ClCl | 132.4 | 129.8 | -22.7 |
| CC1CC(C2CC2)CO1 + COC=O → COC(=O)C1CC(C2CC2)CO1 + C | -25.7 | -18.0 | 3.2 |
| COC(=O)C1OCC(C2CC2)C1Cl + Cl → COC(=O)C1CC(C2CC2)CO1 + ClCl | 121.1 | 117.2 | -20.5 |
| CCc1cc(S(C)(=O)=O)cc(C(N)Cl)n1 + Cl → CCc1cc(S(C)(=O)=O)cc(CN)n1 + ClCl | 143.0 | 138.7 | -24.3 |
| CC(Cl)c1cc(S(C)(=O)=O)cc(CN)n1 + Cl → CCc1cc(S(C)(=O)=O)cc(CN)n1 + ClCl | 122.9 | 119.3 | -20.9 |
| CCc1cc(S(C)(=O)=O)c([N+](=O)[O-])c(CN)n1 + O → CCc1cc(S(C)(=O)=O)cc(CN)n1 + O[N+](=O)[O-] | 93.0 | 84.1 | -14.7 |
| CCc1cc(S(C)(=O)=O)c(Cl)c(CN)n1 + Cl → CCc1cc(S(C)(=O)=O)cc(CN)n1 + ClCl | 105.5 | 102.5 | -18.0 |
| CCc1nc(CN)cc(S(C)(=O)=O)c1[N+](=O)[O-] + O → CCc1cc(S(C)(=O)=O)cc(CN)n1 + O[N+](=O)[O-] | 92.7 | 84.6 | -14.8 |
| CCc1nc(CN)cc(S(C)(=O)=O)c1Cl + Cl → CCc1cc(S(C)(=O)=O)cc(CN)n1 + ClCl | 105.2 | 101.1 | -17.7 |
| CCc1cc(S(C)(=O)=O)cc(C)n1 + CN → CCc1cc(S(C)(=O)=O)cc(CN)n1 + C | -17.8 | -7.5 | 1.3 |
| NCNc1cc([N+](=O)[O-])cc(C(F)(F)F)c1 + O → NCNc1cccc(C(F)(F)F)c1 + O[N+](=O)[O-] | 122.5 | 116.4 | -20.4 |
| NCNc1ccc(Cl)c(C(F)(F)F)c1 + Cl → NCNc1cccc(C(F)(F)F)c1 + ClCl | 107.5 | 104.5 | -18.3 |
| NC(Cl)Nc1cccc(C(F)(F)F)c1 + Cl → NCNc1cccc(C(F)(F)F)c1 + ClCl | 141.3 | 138.5 | -24.3 |
| Cc1cccc(NCN)c1 + FC(F)F → NCNc1cccc(C(F)(F)F)c1 + C | -24.5 | -14.1 | 2.5 |
| NCNc1cc(C(F)(F)F)ccc1Cl + Cl → NCNc1cccc(C(F)(F)F)c1 + ClCl | 126.5 | 124.0 | -21.7 |
| NCNc1cc(C(F)(F)F)ccc1[N+](=O)[O-] + O → NCNc1cccc(C(F)(F)F)c1 + O[N+](=O)[O-] | 127.6 | 120.7 | -21.1 |
| BrCCOc1ccccc1 + Cc1cccs1 → BrC(COc1ccccc1)c1cccs1 + C | -15.8 | -1.7 | 0.3 |
| NC(COc1ccccc1)c1cccs1 + Br → BrC(COc1ccccc1)c1cccs1 + N | -6.4 | -8.8 | 1.5 |
| ClC(COc1ccccc1)c1cccs1 + Br → BrC(COc1ccccc1)c1cccs1 + Cl | -10.3 | -10.1 | 1.8 |
| C(=Cc1cccs1)Oc1ccccc1 + Br → BrC(COc1ccccc1)c1cccs1 | -43.4 | 1.5 | -0.3 |
| CC(Br)c1cccs1 + COc1ccccc1 → BrC(COc1ccccc1)c1cccs1 + C | -17.9 | -6.6 | 1.1 |
| O=[N+]([O-])c1ccsc1C(Br)COc1ccccc1 + O → BrC(COc1ccccc1)c1cccs1 + O[N+](=O)[O-] | 115.2 | 106.9 | -18.7 |
| Clc1cccc(OCC(Br)c2cccs2)c1 + Cl → BrC(COc1ccccc1)c1cccs1 + ClCl | 121.3 | 116.9 | -20.5 |
| O=[N+]([O-])c1ccc(C(Br)COc2ccccc2)s1 + O → BrC(COc1ccccc1)c1cccs1 + O[N+](=O)[O-] | 108.8 | 102.0 | -17.9 |